**Bonds broken and formed (computed, isolated molecules, 298.15 K, bond dissociation enthalpies in kcal/mol, ±0.5 kcal/mol)**

c1ccc(-c2ncccc2C2CC2)cc1 + OO -> OC1CC1 + Oc1cccnc1-c1ccccc1; broken C-C in c1ccc(-c2ncccc2C2CC2)cc1 109.1, O-O in OO 50.1; formed C-O in OC1CC1 102.7, C-O in Oc1cccnc1-c1ccccc1 109.7; ΔH 159.2 - 212.4 = -53.2 kcal/mol

c1ccc(C2CC2)nc1 + F -> Fc1ccccn1 + C1CC1; broken C-C in c1ccc(C2CC2)nc1 109.0, F-H in F 136.3; formed C-F in Fc1ccccn1 126.4, C-H in C1CC1 108.7; ΔH 245.3 - 235.1 = 10.2 kcal/mol

c1ccncc1 + F -> Fc1ccccn1 + [H][H]; broken C-H in c1ccncc1 107.3, F-H in F 136.3; formed C-F in Fc1ccccn1 126.4, H-H in [H][H] 104.1; ΔH 243.6 - 230.5 = 13.1 kcal/mol

c1cncc(C2CC2)c1 + BrBr -> Brc1ccc(C2CC2)cn1 + Br; broken C-H in c1cncc(C2CC2)c1 107.6, Br-Br in BrBr 46.0; formed C-Br in Brc1ccc(C2CC2)cn1 78.0, H-Br in Br 87.2; ΔH 153.6 - 165.2 = -11.6 kcal/mol